## Vibrations (calculated, gas phase, harmonic)

### O=S(=O)(c1ccccc1)c1nsnc1OC(F)(F)F, C9H5F3N2O3S2

Frequencies (harmonic, cm-1): 14, 30, 42, 53, 75, 91, 150, 158, 184, 234, 246, 273, 316, 331, 364, 396, 408, 448, 464, 492, 533, 546, 576, 614, 620, 626, 688, 700, 710, 726, 753, 771, 802, 841, 865, 913, 930, 955, 1000, 1015, 1018, 1045, 1100, 1109, 1150, 1178, 1197, 1209, 1232, 1263, 1296, 1328, 1348, 1367, 1407, 1433, 1481, 1515, 1546, 1631, 1635, 3190, 3201, 3207, 3215, 3220
Zero-point energy: 3.935 eV
Entropy at 298.15 K (vibrations below 60 cm^-1 counted as 60): 541.1 J/(mol K)
Rotational constants (GHz): 0.412, 0.280, 0.215

### O=S(=O)(c1ccccc1/C=N/O)[C@H]1[C@H]2CCNC[C@H]21, C13H16N2O3S

Frequencies (harmonic, cm-1): 24, 50, 60, 92, 105, 115, 154, 170, 196, 203, 242, 261, 294, 323, 332, 356, 386, 419, 423, 431, 446, 479, 499, 510, 540, 581, 608, 643, 670, 700, 740, 750, 766, 777, 799, 816, 883, 891, 901, 921, 971, 980, 982, 989, 996, 1010, 1045, 1060, 1068, 1072, 1083, 1108, 1116, 1147, 1157, 1177, 1179, 1182, 1227, 1236, 1243, 1270, 1285, 1305, 1312, 1323, 1339, 1359, 1366, 1374, 1395, 1432, 1436, 1440, 1476, 1489, 1494, 1506, 1512, 1515, 1610, 1642, 1672, 2936, 2940, 3067, 3077, 3094, 3137, 3159, 3160, 3166, 3180, 3188, 3202, 3213, 3223, 3550, 3839
Zero-point energy: 7.703 eV
Entropy at 298.15 K (vibrations below 60 cm^-1 counted as 60): 544.8 J/(mol K)
Rotational constants (GHz): 0.473, 0.332, 0.285

### O=S(=O)(c1ccccc1CNc1cnn[nH]1)C1CCCCCCC1, C17H24N4O2S

Frequencies (harmonic, cm-1): 31, 41, 44, 60, 67, 70, 104, 112, 150, 157, 186, 197, 208, 221, 232, 241, 281, 296, 305, 316, 321, 344, 358, 400, 421, 443, 452, 466, 476, 498, 511, 542, 552, 572, 619, 636, 690, 698, 713, 717, 725, 752, 778, 786, 788, 789, 825, 839, 844, 849, 891, 906, 956, 980, 985, 987, 999, 1004, 1015, 1028, 1032, 1046, 1055, 1068, 1082, 1105, 1113, 1120, 1133, 1134, 1144, 1152, 1165, 1179, 1182, 1222, 1227, 1229, 1246, 1254, 1268, 1272, 1292, 1306, 1312, 1322, 1325, 1342, 1356, 1361, 1372, 1378, 1382, 1387, 1393, 1395, 1396, 1411, 1412, 1441, 1477, 1484, 1487, 1488, 1498, 1500, 1503, 1506, 1512, 1530, 1530, 1619, 1640, 1652, 3011, 3012, 3023, 3033, 3035, 3040, 3047, 3051, 3067, 3068, 3077, 3079, 3082, 3094, 3106, 3117, 3136, 3168, 3195, 3207, 3217, 3273, 3620, 3639
Zero-point energy: 11.054 eV
Entropy at 298.15 K (vibrations below 60 cm^-1 counted as 60): 637.0 J/(mol K)
Rotational constants (GHz): 0.281, 0.239, 0.172

### O=S(=O)(c1ccccc1Cl)[C@H]1CC[C@H]1O[C@@H](CO)c1ccc[nH]1, C16H18ClNO4S

Frequencies (harmonic, cm-1): 14, 27, 50, 56, 61, 72, 98, 130, 143, 156, 174, 182, 205, 221, 235, 243, 268, 290, 304, 316, 345, 368, 419, 425, 467, 483, 496, 516, 526, 540, 571, 608, 635, 656, 666, 686, 712, 720, 736, 737, 766, 769, 777, 805, 812, 876, 887, 895, 905, 913, 931, 953, 979, 986, 1004, 1009, 1015, 1049, 1053, 1058, 1064, 1077, 1104, 1114, 1121, 1132, 1150, 1154, 1170, 1181, 1194, 1200, 1232, 1237, 1254, 1257, 1264, 1281, 1282, 1307, 1315, 1321, 1333, 1347, 1370, 1398, 1425, 1433, 1454, 1465, 1476, 1483, 1494, 1504, 1505, 1506, 1606, 1612, 1629, 3020, 3035, 3050, 3085, 3091, 3094, 3112, 3153, 3163, 3194, 3204, 3213, 3219, 3236, 3252, 3270, 3628, 3766
Zero-point energy: 8.818 eV
Entropy at 298.15 K (vibrations below 60 cm^-1 counted as 60): 627.3 J/(mol K)
Rotational constants (GHz): 0.393, 0.170, 0.146

### O=S(=O)(c1ccccc1Cl)N(B(O)O)c1nnc(C#CBr)[nH]1, C10H7BBrClN4O4S

Frequencies (harmonic, cm-1): 17, 29, 33, 44, 55, 77, 96, 132, 162, 170, 176, 194, 228, 244, 259, 275, 297, 317, 331, 351, 366, 387, 405, 430, 444, 446, 475, 507, 521, 524, 570, 587, 620, 650, 666, 685, 708, 723, 734, 769, 773, 811, 850, 888, 929, 980, 981, 1010, 1027, 1050, 1056, 1065, 1089, 1141, 1144, 1156, 1180, 1185, 1207, 1244, 1284, 1315, 1382, 1408, 1411, 1471, 1488, 1495, 1520, 1534, 1584, 1618, 1630, 2278, 3197, 3210, 3218, 3228, 3424, 3608, 3870
Zero-point energy: 4.999 eV
Entropy at 298.15 K (vibrations below 60 cm^-1 counted as 60): 618.6 J/(mol K)
Rotational constants (GHz): 0.403, 0.087, 0.080

### O=S(=O)(c1ccccc1F)[C@H]1CS[C@H](/C=C\[C@H]2CCCCS2)C1, C17H21FO2S3

Frequencies (harmonic, cm-1): 13, 29, 37, 44, 48, 65, 86, 109, 122, 141, 157, 179, 205, 209, 243, 264, 272, 277, 297, 315, 324, 349, 379, 396, 419, 444, 455, 489, 500, 512, 524, 531, 551, 572, 603, 654, 662, 693, 698, 728, 752, 762, 771, 776, 814, 838, 842, 856, 883, 896, 896, 930, 935, 958, 978, 980, 995, 1008, 1011, 1038, 1050, 1050, 1078, 1092, 1101, 1107, 1127, 1138, 1145, 1146, 1174, 1189, 1192, 1214, 1216, 1245, 1253, 1258, 1263, 1284, 1292, 1293, 1301, 1322, 1326, 1336, 1343, 1350, 1376, 1378, 1382, 1390, 1395, 1434, 1473, 1478, 1485, 1486, 1487, 1498, 1507, 1514, 1632, 1649, 1696, 3019, 3024, 3030, 3046, 3062, 3068, 3069, 3076, 3076, 3081, 3086, 3093, 3104, 3123, 3144, 3145, 3172, 3197, 3208, 3216, 3221
Zero-point energy: 9.666 eV
Entropy at 298.15 K (vibrations below 60 cm^-1 counted as 60): 645.4 J/(mol K)
Rotational constants (GHz): 0.269, 0.189, 0.140